## Reaction enthalpies from bond strengths (calculated, isolated molecules, 298.15 K, bond dissociation enthalpies in kJ/mol, machine-learned potential, ±1.7 kJ/mol)

N=CF + CCl (chloromethane) → CC(=N)F + Cl (hydrogen chloride)
Broken: C-H in N=CF 429, C-Cl in CCl (chloromethane) 350
Formed: C-C in CC(=N)F 415, H-Cl in Cl (hydrogen chloride) 431
ΔH = 779 - 846 = -67 kJ/mol

N=CO + [H][H] (hydrogen) → O (water) + C=N
Broken: O-C in N=CO 453, H-H in [H][H] (hydrogen) 435
Formed: O-H in O (water) 496, C-H in C=N 401
ΔH = 888 - 897 = -9 kJ/mol

N=C[N+](=O)[O-] + F (hydrogen fluoride) → N=CF + O=[NH+][O-]
Broken: C-N in N=C[N+](=O)[O-] 246, F-H in F (hydrogen fluoride) 570
Formed: C-F in N=CF 498, N-H in O=[NH+][O-] 294
ΔH = 816 - 792 = 24 kJ/mol